Computed tautomeric equilibria (gas phase, 298.15 K, from a machine-learned potential, ±1.7 kJ/mol)

tautomer A       tautomer B       ΔH (A to B) (kJ/mol)  ΔG (A to B) (kJ/mol)  B at equilibrium (%)
C=C(O)CC(C)(C)C  CC(=O)CC(C)(C)C  -48                   -52                   >99
C=C(O)CC(C)(C)C  CC(O)=CC(C)(C)C  3                     1                     37
NCNC(=O)NB(O)O   NCN=C(O)NB(O)O   50                    54                    <1
NCNC(=O)NB(O)O   NCNC(O)=NB(O)O   78                    77                    <1
CC(=O)C(O)Br     CC(O)C(=O)Br     -6                    -6                    91
CC(=O)C(O)Br     CC(O)=C(O)Br     59                    60                    <1
CC(=O)C(O)Br     C=C(O)C(O)Br     58                    62                    <1
NC(=O)COC(=O)CF  NC(O)=COC(=O)CF  102                   103                   <1
NC(=O)COC(=O)CF  N=C(O)COC(=O)CF  52                    53                    <1
NC(=O)COC(=O)CF  NC(=O)COC(O)=CF  109                   111                   <1
NC(=O)COC(=O)CF  N=C(O)COC(O)=CF  163                   166                   <1
ON=CC1CCCC1S     O=NCC1CCCC1S     63                    61                    <1
C=CCC=NCC(N)=O   C=CCC=NC=C(N)O   66                    68                    <1
C=CCC=NCC(N)=O   C=CCC=NCC(=N)O   52                    54                    <1
CNC(=O)CCCO      CNC(O)=CCCO      96                    100                   <1
CC(O)=CCl        CC(=O)CCl        -25                   -29                   >99
CC(O)=CCl        C=C(O)CCl        19                    18                    <1
CC(=O)N1CCOC1    C=C(O)N1CCOC1    99                    101                   <1
C#CC(N)C(=O)OCS  C#CC(N)=C(O)OCS  75                    74                    <1
C#CC(N)C(=O)OCS  C#CC(=N)C(O)OCS  73                    74                    <1
CC(=O)NCON=O     CC(O)=NCON=O     52                    55                    <1
CC(=O)NCON=O     C=C(O)NCON=O     96                    100                   <1
NCNC(CO)C(=O)O   NCNC(CO)=C(O)O   84                    81                    <1